Reaction thermochemistry (computed, isolated molecules, 298.15 K, ±0.6 kcal/mol):

reaction: type | heat of reaction (kcal/mol)
CSCC=CP(C)C + O (water) ⇌ CSCCC(O)P(C)C: addition of water to the C=C bond | -6.5
CSCC=CP(C)C + O (water) ⇌ CSCC(O)CP(C)C: addition of water to the C=C bond | -10.2
CSCC=CP(C)C + Cl (hydrogen chloride) ⇌ CSCCC(Cl)P(C)C: addition of hydrogen chloride to the C=C bond | -14.0
CSCC=CP(C)C + [H][H] (hydrogen) ⇌ CSCCCP(C)C: hydrogenation of the C=C bond | -26.8
CSCC=CP(C)C + OO (hydrogen peroxide) ⇌ CP(C)C=CCS(C)=O + O (water): oxidation of the sulfur atom with hydrogen peroxide | -52.1
CSCC=CP(C)C + C (methane) ⇌ CC=CP(C)C + CSC (dimethyl sulfide): exchange of groups with methane | 3.9
CSCC=CP(C)C + ClCl (chlorine) ⇌ CSC(Cl)C=CP(C)C + Cl (hydrogen chloride): chlorination of a saturated carbon | -27.5
CSCC=CP(C)C + ClCl (chlorine) ⇌ CP(C)C=CCSCCl + Cl (hydrogen chloride): chlorination of a saturated carbon | -28.5
CSCC=C[N+](=O)[O-] + OO (hydrogen peroxide) ⇌ CS(=O)CC=C[N+](=O)[O-] + O (water): oxidation of the sulfur atom with hydrogen peroxide | -51.0
CSCC=C[N+](=O)[O-] + C=CC=C (1,3-butadiene) ⇌ CSCC1CC=CCC1[N+](=O)[O-]: Diels-Alder reaction with 1,3-butadiene | -42.3
CSCC=C[N+](=O)[O-] + [H][H] (hydrogen) ⇌ CSCCC[N+](=O)[O-]: hydrogenation of the C=C bond | -29.6
CSCC=C[N+](=O)[O-] + Br (hydrogen bromide) ⇌ CSCCC(Br)[N+](=O)[O-]: addition of hydrogen bromide to the C=C bond | -12.0
CSCC=C[N+](=O)[O-] + Br (hydrogen bromide) ⇌ CSCC(Br)C[N+](=O)[O-]: addition of hydrogen bromide to the C=C bond | -16.5
CSCC=C[N+](=O)[O-] + Cl (hydrogen chloride) ⇌ CSCC(Cl)C[N+](=O)[O-]: addition of hydrogen chloride to the C=C bond | -14.5
CSCC=C[N+](=O)[O-] + C (methane) ⇌ CC=C[N+](=O)[O-] + CSC (dimethyl sulfide): exchange of groups with methane | 2.7
CSCC=C[N+](=O)[O-] + O (water) ⇌ CSCC(O)C[N+](=O)[O-]: addition of water to the C=C bond | -12.1
C[Si](C)(C)C=CCF + Br (hydrogen bromide) ⇌ C[Si](C)(C)C(Br)CCF: addition of hydrogen bromide to the C=C bond | -19.2
C[Si](C)(C)C=CCF + [H][H] (hydrogen) ⇌ C[Si](C)(C)CCCF: hydrogenation of the C=C bond | -30.4
C[Si](C)(C)C=CCF + ClCl (chlorine) ⇌ C[Si](C)(C)C=CC(F)Cl + Cl (hydrogen chloride): chlorination of a saturated carbon | -31.0
C[Si](C)(C)C=CCF + O (water) ⇌ C[Si](C)(C)CC(O)CF: addition of water to the C=C bond | -13.9
C[Si](C)(C)C=CCF + Br (hydrogen bromide) ⇌ C[Si](C)(C)CC(Br)CF: addition of hydrogen bromide to the C=C bond | -19.0
C[Si](C)(C)C=CCF + C (methane) ⇌ C=C[Si](C)(C)C + CCF: exchange of groups with methane | 2.8
C[Si](C)(C)C=CCF + C (methane) ⇌ CC=C[Si](C)(C)C + CF (fluoromethane): exchange of groups with methane | 3.3
C[Si](C)(C)C=CCF + ClCl (chlorine) ⇌ C[Si](C)(C=CCF)CCl + Cl (hydrogen chloride): chlorination of a saturated carbon | -26.9
ClC=CCC1CC1 + Br (hydrogen bromide) ⇌ ClCC(Br)CC1CC1: addition of hydrogen bromide to the C=C bond | -18.5
ClC=CCC1CC1 + Br (hydrogen bromide) ⇌ ClC(Br)CCC1CC1: addition of hydrogen bromide to the C=C bond | -15.0
ClC=CCC1CC1 + C (methane) ⇌ C=CCl (vinyl chloride) + CCC1CC1 (ethylcyclopropane): exchange of groups with methane | 5.2
ClC=CCC1CC1 + [H][H] (hydrogen) ⇌ CCCCC=CCl: opening of the three-membered ring with hydrogen | -36.4
ClC=CCC1CC1 + [H][H] (hydrogen) ⇌ CC(C)CC=CCl: opening of the three-membered ring with hydrogen | -38.3
ClC=CCC1CC1 + C (methane) ⇌ CC1CC1 (methylcyclopropane) + CC=CCl: exchange of groups with methane | 2.4
ClC=CCC1CC1 + BrBr (bromine) ⇌ ClC(Br)C(Br)CC1CC1: addition of bromine to the C=C bond | -25.7
ClC=CCC1CC1 + ClCl (chlorine) ⇌ ClC=CC(Cl)C1CC1 + Cl (hydrogen chloride): chlorination of a saturated carbon | -30.2
ClCC=CC1CC1 + C (methane) ⇌ CC=CC1CC1 + CCl (chloromethane): exchange of groups with methane | 3.9
ClCC=CC1CC1 + Br (hydrogen bromide) ⇌ ClCCC(Br)C1CC1: addition of hydrogen bromide to the C=C bond | -19.4
ClCC=CC1CC1 + C (methane) ⇌ C=CCCl + CC1CC1 (methylcyclopropane): exchange of groups with methane | 5.5
ClCC=CC1CC1 + C=CC=C (1,3-butadiene) ⇌ ClCC1CC=CCC1C1CC1: Diels-Alder reaction with 1,3-butadiene | -40.4
ClCC=CC1CC1 + [H][H] (hydrogen) ⇌ CCCC=CCCl: opening of the three-membered ring with hydrogen | -36.3
ClCC=CC1CC1 + Cl (hydrogen chloride) ⇌ ClCCC(Cl)C1CC1: addition of hydrogen chloride to the C=C bond | -17.3
ClCC=CC1CC1 + Cl (hydrogen chloride) ⇌ ClCC(Cl)CC1CC1: addition of hydrogen chloride to the C=C bond | -15.9
ClCC=CC1CC1 + [H][H] (hydrogen) ⇌ ClCCCC1CC1: hydrogenation of the C=C bond | -29.3
FC(F)(F)CC=CCl + ClCl (chlorine) ⇌ FC(F)(F)C(Cl)C=CCl + Cl (hydrogen chloride): chlorination of a saturated carbon | -23.7
FC(F)(F)CC=CCl + Cl (hydrogen chloride) ⇌ FC(F)(F)CC(Cl)CCl: addition of hydrogen chloride to the C=C bond | -13.4
FC(F)(F)CC=CCl + O (water) ⇌ OC(Cl)CCC(F)(F)F: addition of water to the C=C bond | -14.8
FC(F)(F)CC=CCl + Br (hydrogen bromide) ⇌ FC(F)(F)CC(Br)CCl: addition of hydrogen bromide to the C=C bond | -15.2
FC(F)(F)CC=CCl + [H][H] (hydrogen) ⇌ FC(F)(F)CCCCl: hydrogenation of the C=C bond | -30.5
FC(F)(F)CC=CCl + BrBr (bromine) ⇌ FC(F)(F)CC(Br)C(Cl)Br: addition of bromine to the C=C bond | -22.2
FC(F)(F)CC=CCl + Br (hydrogen bromide) ⇌ FC(F)(F)CCC(Cl)Br: addition of hydrogen bromide to the C=C bond | -14.7
FC(F)(F)CC=CCl + C (methane) ⇌ CCC=CCl + FC(F)F (fluoroform): exchange of groups with methane | 8.7